**Geometry, calculated (isolated molecules, Å, at the energy minimum)**

34
C14H11N7OS
N -2.152 0.599 5.413
H 0.068 1.367 -3.743
C -2.006 -0.941 0.856
N -3.071 -2.323 3.709
C -0.465 -0.464 -1.078
N -2.069 -0.088 3.167
H 5.256 -0.792 -2.056
C 3.723 0.709 -2.150
C -1.822 1.699 6.152
C -1.718 0.184 1.834
C -2.614 -1.278 3.507
N -1.676 -0.557 -0.480
C 1.612 0.020 -3.112
H -0.124 -0.270 -4.335
H -1.993 1.699 7.216
H 3.843 -2.541 -3.093
C 3.446 -1.549 -2.930
O -1.221 1.240 1.547
H 2.015 1.991 -2.373
C 2.416 0.998 -2.529
N -1.299 2.744 5.562
C 0.180 0.318 -3.468
H 0.454 -0.731 -0.590
S -1.170 2.420 3.950
H -1.450 -1.832 1.151
C -0.744 0.016 -2.332
H -3.067 -1.189 0.880
N -2.654 -0.144 -1.306
C 4.240 -0.567 -2.348
H 1.524 -2.021 -3.762
H 4.336 1.479 -1.704
C -1.844 0.861 4.176
N -2.093 0.197 -2.427
C 2.140 -1.255 -3.308
SMILES: N#CN(C(=O)Cn1cc(Cc2ccccc2)nn1)c1ncns1